Calculated positions (nm), relaxed molecules. Atoms in the order of the SMILES, hydrogens last

CC#C[C@H]1CC[C@H](CCO)CC1

C1: at (0.4683, -0.0906, -0.2604)
C2: at (0.3350, -0.0902, -0.2009)
C3: at (0.2246, -0.0908, -0.1519)
C4: at (0.0915, -0.0868, -0.0912)
C5: at (0.0998, -0.0538, 0.0582)
C6: at (-0.0387, -0.0483, 0.1219)
C7: at (-0.1299, 0.0516, 0.0512)
C8: at (-0.2704, 0.0548, 0.1107)
C9: at (-0.2765, 0.0944, 0.2566)
O10: at (-0.2176, 0.2233, 0.2698)
C11: at (-0.1370, 0.0189, -0.0977)
C12: at (0.0009, 0.0143, -0.1622)
H13: at (0.5426, -0.0560, -0.1888)
H14: at (0.4961, -0.1908, -0.2925)
H15: at (0.4720, -0.0250, -0.3472)
H16: at (0.0460, -0.1859, -0.1015)
H17: at (0.1494, 0.0429, 0.0694)
H18: at (0.1622, -0.1278, 0.1085)
H19: at (-0.0848, -0.1477, 0.1176)
H20: at (-0.0284, -0.0224, 0.2274)
H21: at (-0.0862, 0.1513, 0.0624)
H22: at (-0.3317, 0.1248, 0.0534)
H23: at (-0.3163, -0.0441, 0.1003)
H24: at (-0.2233, 0.0217, 0.3186)
H25: at (-0.3808, 0.0965, 0.2895)
H26: at (-0.2228, 0.2497, 0.3618)
H27: at (-0.1996, 0.0924, -0.1487)
H28: at (-0.1860, -0.0784, -0.1103)
H29: at (-0.0066, -0.0111, -0.2680)
H30: at (0.0480, 0.1129, -0.1563)

Bonds of each atom but hydrogen, with their lengths:
C1: C2 0.1460, H13 0.1088, H14 0.1088, H15 0.1089
C2: C1 0.1460, C3 0.1208
C3: C2 0.1208, C4 0.1463
C4: C3 0.1463, C5 0.1532, C12 0.1532, H16 0.1095
C5: C4 0.1532, C6 0.1525, H17 0.1093, H18 0.1091
C6: C5 0.1525, C7 0.1526, H19 0.1097, H20 0.1091
C7: C6 0.1526, C8 0.1526, C11 0.1526, H21 0.1094
C8: C7 0.1526, C9 0.1513, H22 0.1093, H23 0.1095
C9: C8 0.1513, O10 0.1423, H24 0.1094, H25 0.1094
O10: C9 0.1423, H26 0.0959
C11: C7 0.1526, C12 0.1523, H27 0.1092, H28 0.1097
C12: C4 0.1532, C11 0.1523, H29 0.1091, H30 0.1094

Angles: C1–C2–C3 180°, C2–C3–C4 178°, C3–C4–C5 111°, C3–C4–C12 111°, C5–C4–C12 110°, C4–C5–C6 111°, C5–C6–C7 112°, C6–C7–C8 113°, C6–C7–C11 110°, C8–C7–C11 110°, C7–C8–C9 115°, C8–C9–O10 108°, C7–C11–C12 112°, C4–C12–C11 111°

CC(=O)O[C@@H]1C[C@@H]1Br

C1: at (-0.1886, 0.0247, -0.1795)
C2: at (-0.1318, 0.0332, -0.0414)
O3: at (-0.1931, 0.0268, 0.0616)
O4: at (0.0032, 0.0495, -0.0463)
C5: at (0.0657, 0.0477, 0.0792)
C6: at (0.2104, 0.0114, 0.0769)
C7: at (0.1097, -0.0840, 0.1346)
Br8: at (0.0679, -0.2436, 0.0401)
H9: at (-0.1551, -0.0681, -0.2256)
H10: at (-0.2969, 0.0261, -0.1739)
H11: at (-0.1523, 0.1071, -0.2403)
H12: at (0.0277, 0.1210, 0.1488)
H13: at (0.2779, 0.0615, 0.1445)
H14: at (0.2505, -0.0143, -0.0200)
H15: at (0.1047, -0.0988, 0.2413)

Bonds of each atom but hydrogen, with their lengths:
C1: C2 0.1496, H9 0.1089, H10 0.1085, H11 0.1086
C2: C1 0.1496, O3 0.1200, O4 0.1361
O3: C2 0.1200
O4: C2 0.1361, C5 0.1402
C5: O4 0.1402, C6 0.1492, C7 0.1495, H12 0.1080
C6: C5 0.1492, C7 0.1502, H13 0.1079, H14 0.1080
C7: C5 0.1495, C6 0.1502, Br8 0.1901, H15 0.1078
Br8: C7 0.1901

Angles: C1–C2–O3 127°, C1–C2–O4 111°, O3–C2–O4 123°, C2–O4–C5 114°, O4–C5–C6 115°, O4–C5–C7 118°, C6–C5–C7 60°, C5–C6–C7 60°, C5–C7–C6 60°, C5–C7–Br8 119°, C6–C7–Br8 119°

CC[C@@H]1CC(=O)N([N+](=O)[O-])C1

C1: at (-0.0016, -0.2630, 0.1209)
C2: at (-0.0840, -0.1468, 0.0670)
C3: at (-0.0016, -0.0516, -0.0179)
C4: at (0.1093, 0.0217, 0.0574)
C5: at (0.1285, 0.1532, -0.0153)
O6: at (0.2161, 0.2333, -0.0009)
N7: at (0.0175, 0.1631, -0.1030)
N8: at (-0.0208, 0.2830, -0.1631)
O9: at (-0.1398, 0.2924, -0.1885)
O10: at (0.0658, 0.3639, -0.1863)
C11: at (-0.0846, 0.0622, -0.0774)
H12: at (0.0422, -0.3205, 0.0393)
H13: at (-0.0630, -0.3304, 0.1802)
H14: at (0.0796, -0.2277, 0.1844)
H15: at (-0.1280, -0.0907, 0.1499)
H16: at (-0.1672, -0.1851, 0.0075)
H17: at (0.0436, -0.1070, -0.1006)
H18: at (0.2039, -0.0313, 0.0636)
H19: at (0.0778, 0.0463, 0.1593)
H20: at (-0.1588, 0.0998, -0.0067)
H21: at (-0.1351, 0.0353, -0.1698)

Bonds of each atom but hydrogen, with their lengths:
C1: C2 0.1523, H12 0.1090, H13 0.1088, H14 0.1090
C2: C1 0.1523, C3 0.1519, H15 0.1093, H16 0.1092
C3: C2 0.1519, C4 0.1528, C11 0.1529, H17 0.1093
C4: C3 0.1528, C5 0.1515, H18 0.1086, H19 0.1095
C5: C4 0.1515, O6 0.1196, N7 0.1418
O6: C5 0.1196
N7: C5 0.1418, N8 0.1395, C11 0.1458
N8: N7 0.1395, O9 0.1220, O10 0.1208
O9: N8 0.1220
O10: N8 0.1208
C11: C3 0.1529, N7 0.1458, H20 0.1092, H21 0.1087

Angles: C1–C2–C3 112°, C2–C3–C4 115°, C2–C3–C11 113°, C4–C3–C11 103°, C3–C4–C5 106°, C4–C5–O6 128°, C4–C5–N7 105°, O6–C5–N7 127°, C5–N7–N8 123°, C5–N7–C11 113°, N8–N7–C11 119°, N7–N8–O9 115°, N7–N8–O10 117°, O9–N8–O10 127°, C3–C11–N7 102°

O=C(O)NC(=O)NO

O1: at (-0.0874, 0.0888, -0.2602)
C2: at (-0.0063, 0.0848, -0.1723)
O3: at (0.1102, 0.1467, -0.1741)
N4: at (-0.0325, 0.0091, -0.0560)
C5: at (0.0495, -0.0021, 0.0520)
O6: at (0.1576, 0.0536, 0.0634)
N7: at (0.0063, -0.0890, 0.1510)
O8: at (-0.1318, -0.1159, 0.1504)
H9: at (0.1573, 0.1290, -0.0896)
H10: at (-0.1231, -0.0345, -0.0522)
H11: at (0.0362, -0.0584, 0.2427)
H12: at (-0.1360, -0.2118, 0.1450)

Bonds of each atom but hydrogen, with their lengths:
O1: C2 0.1197
C2: O1 0.1197, O3 0.1319, N4 0.1412
O3: C2 0.1319, H9 0.0983
N4: C2 0.1412, C5 0.1361, H10 0.1006
C5: N4 0.1361, O6 0.1221, N7 0.1386
O6: C5 0.1221
N7: C5 0.1386, O8 0.1407, H11 0.1012
O8: N7 0.1407, H12 0.0961

Angles: O1–C2–O3 125°, O1–C2–N4 120°, O3–C2–N4 115°, C2–N4–C5 126°, N4–C5–O6 125°, N4–C5–N7 116°, O6–C5–N7 120°, C5–N7–O8 115°